## Binding of pairs of molecules (computed, isolated molecules, best geometry found, against the relaxed molecules far apart, ±0.4 kJ/mol)

pair	energy gained on contact (kJ/mol)	closest contact
C[C@@H](Br)CCl with toluene, Cc1ccccc1	24.5	H···C 2.74 Å